Bonds broken and formed, computed (isolated molecules, 298.15 K, bond dissociation enthalpies in kJ/mol, from a machine-learned potential, ±2 kJ/mol)

N#CCC=NC(=O)CC#N + Cl -> N#CCC=NC(=O)C(Cl)C#N + [H][H]; broken C-H in N#CCC=NC(=O)CC#N 378, Cl-H in Cl 431; formed C-Cl in N#CCC=NC(=O)C(Cl)C#N 271, H-H in [H][H] 435; ΔH 809 - 706 = 103 kJ/mol